**Bond strengths of COc1ccc(C(c2ccccc2)C2CO2)cc1 (computed, isolated molecules, 298.15 K, ±0.7 kcal/mol)**

bond: radicals formed; bond dissociation enthalpy (kcal/mol)
C-O: methyl radical, [CH3] + [O]c1ccc(C(c2ccccc2)C2CO2)cc1; 64.0
C-C: COc1ccc([CH]c2ccccc2)cc1 + [CH]1CO1; 78.4
C-H: COc1ccc([C](c2ccccc2)C2CO2)cc1 + hydrogen atom, [H]; 83.8
C-C: COc1ccc([CH]C2CO2)cc1 + phenyl radical, [c]1ccccc1; 89.2
C-C: COc1cc[c]cc1 + [CH](c1ccccc1)C1CO1; 90.5
C-H: [CH2]Oc1ccc(C(c2ccccc2)C2CO2)cc1 + hydrogen atom, [H]; 97.5
C-O: methoxy radical, C[O] + [c]1ccc(C(c2ccccc2)C2CO2)cc1; 101.9
C-H: COc1ccc(C([C]2CO2)c2ccccc2)cc1 + hydrogen atom, [H]; 102.5
C-H: COc1ccc(C(c2ccccc2)C2[CH]O2)cc1 + hydrogen atom, [H]; 104.1
C-H: COc1c[c]c(C(c2ccccc2)C2CO2)cc1 + hydrogen atom, [H]; 112.3
C-H: COc1[c]cc(C(c2ccccc2)C2CO2)cc1 + hydrogen atom, [H]; 112.4
C-H: COc1ccc(C(c2c[c]ccc2)C2CO2)cc1 + hydrogen atom, [H]; 112.4
C-H: COc1ccc(C(c2[c]cccc2)C2CO2)cc1 + hydrogen atom, [H]; 112.5
C-H: COc1ccc(C(c2cc[c]cc2)C2CO2)cc1 + hydrogen atom, [H]; 112.8